Enthalpies of homolysis, computed (gas phase, 298.15 K, ±0.5 kcal/mol)

Nc1nc(C2CC2)co1:

| bond | radicals formed | enthalpy of homolysis (kcal/mol) |
| --- | --- | --- |
| C-H | Nc1nc(C2CC2)[c]o1 + hydrogen atom, [H] | 122.1 |
| C-C | Nc1n[c]co1 + [CH]1CC1 | 121.1 |
| C-N | amino radical, [NH2] + [c]1nc(C2CC2)co1 | 114.8 |
| C-H | Nc1nc(C2[CH]C2)co1 + hydrogen atom, [H] | 108.9 |
| C-H | Nc1nc([C]2CC2)co1 + hydrogen atom, [H] | 100.1 |
| N-H | [NH]c1nc(C2CC2)co1 + hydrogen atom, [H] | 87.0 |

Nc1nc(C=O)co1:

| bond | radicals formed | enthalpy of homolysis (kcal/mol) |
| --- | --- | --- |
| C-H | Nc1nc(C=O)[c]o1 + hydrogen atom, [H] | 122.8 |
| C-N | amino radical, [NH2] + O=Cc1co[c]n1 | 116.3 |
| C-C | Nc1n[c]co1 + formyl radical, [CH]=O | 104.7 |
| C-H | Nc1nc([C]=O)co1 + hydrogen atom, [H] | 91.6 |
| N-H | [NH]c1nc(C=O)co1 + hydrogen atom, [H] | 90.6 |

Nc1nc(CO)co1:

| bond | radicals formed | enthalpy of homolysis (kcal/mol) |
| --- | --- | --- |
| C-H | Nc1nc(CO)[c]o1 + hydrogen atom, [H] | 122.3 |
| C-N | amino radical, [NH2] + OCc1co[c]n1 | 115.6 |
| C-C | Nc1n[c]co1 + [CH2]O | 107.6 |
| O-H | Nc1nc(C[O])co1 + hydrogen atom, [H] | 106.0 |
| N-H | [NH]c1nc(CO)co1 + hydrogen atom, [H] | 88.9 |
| C-H | Nc1nc([CH]O)co1 + hydrogen atom, [H] | 82.3 |
| C-O | [CH2]c1coc(N)n1 + hydroxyl radical, [OH] | 81.8 |

Nc1nc(Cl)co1:

| bond | radicals formed | enthalpy of homolysis (kcal/mol) |
| --- | --- | --- |
| C-H | Nc1nc(Cl)[c]o1 + hydrogen atom, [H] | 123.6 |
| C-N | amino radical, [NH2] + Clc1co[c]n1 | 116.3 |
| C-Cl | Nc1n[c]co1 + chlorine atom, [Cl] | 100.5 |
| N-H | [NH]c1nc(Cl)co1 + hydrogen atom, [H] | 88.4 |

Nc1nc(O)co1:

| bond | radicals formed | enthalpy of homolysis (kcal/mol) |
| --- | --- | --- |
| C-O | Nc1n[c]co1 + hydroxyl radical, [OH] | 117.9 |
| C-N | amino radical, [NH2] + Oc1co[c]n1 | 115.7 |
| C-H | Nc1nc(O)[c]o1 + hydrogen atom, [H] | 115.6 |
| N-H | [NH]c1nc(O)co1 + hydrogen atom, [H] | 84.4 |
| O-H | Nc1nc([O])co1 + hydrogen atom, [H] | 77.9 |